**Binding of pairs of molecules, computed (isolated molecules, best geometry found, against the relaxed molecules far apart, from a machine-learned potential, ±0.4 kJ/mol)**

| pair | binding energy (kJ/mol) | closest contact |
| --- | --- | --- |
| COC with S=C=S | 9.4 | H···S 3.18 Å |
| COCCCl with Nc1ccccc1 | 24.3 | H···N 2.47 Å |
| CS(C)=O with c1ccc2ccccc2c1 | 25.7 | H···C 2.83 Å |
| C[S@@](=O)CN with Br | 32.3 | O···H 1.61 Å |